A relaxed molecule: computed positions (pm); atoms in the order of the SMILES, hydrogens last

Positions:
C1 249.1 -12.9 -94.6
C2 102.3 -43.4 -103.9
O3 49.9 -82.0 -206.1
C4 22.3 -24.3 20.7
C5 -93.0 -119.2 43.8
C6 -120.4 20.3 1.2
C7 -177.4 117.8 98.3
F8 -141.9 243.4 68.3
F9 -136.7 94.2 223.7
F10 -311.1 114.0 98.8
H11 294.9 -76.4 -18.5
H12 296.9 -29.5 -190.6
H13 263.1 90.5 -63.0
H14 74.0 12.6 108.0
H15 -107.1 -195.5 -31.2
H16 -113.9 -146.2 146.1
H17 -151.4 36.5 -101.0

Bonds of each atom but hydrogen, with their lengths:
C1: C2 150.2, H11 109.2, H12 108.5, H13 109.0
C2: C1 150.2, O3 121.2, C4 149.3
O3: C2 121.2
C4: C2 149.3, C5 151.1, C6 150.8, H14 108.0
C5: C4 151.1, C6 148.4, H15 107.9, H16 107.8
C6: C4 150.8, C5 148.4, C7 148.9, H17 108.0
C7: C6 148.9, F8 133.9, F9 133.9, F10 133.8
F8: C7 133.9
F9: C7 133.9
F10: C7 133.8

Double bond: C2=O3

SMILES: CC(=O)[C@@H]1C[C@H]1C(F)(F)F